## Calculated conformers (isolated molecules, atoms numbered as in the SMILES, hydrogens last, from a machine-learned potential, ±0.4 kJ/mol)

### Nc1cccc(C(=O)OC[N+](=O)[O-])c1

conformer: shape | ΔE (kJ/mol)
- 1: H15-N1-C2-C3 -27°; C5-C6-C7-O8 177°; C6-C7-O9-C10 178°; C7-O9-C10-N11 -80°; O9-C10-N11-O12 -177° | 0.0
- 2: H15-N1-C2-C3 27°; C5-C6-C7-O8 -6°; C6-C7-O9-C10 176°; C7-O9-C10-N11 -81°; O9-C10-N11-O12 5° | 0.9
- 3: H15-N1-C2-C3 -158°; C5-C6-C7-O8 -3°; C6-C7-O9-C10 178°; C7-O9-C10-N11 -80°; O9-C10-N11-O12 -177° | 1.6

### Nc1cccc(C(=O)OCc2ccccc2)c1

- 1: H18-N1-C2-C3 -27°; C5-C6-C7-O8 177°; C6-C7-O9-C10 177°; C7-O9-C10-C11 -85°; O9-C10-C11-C12 -82° | 0.0
- 2: H18-N1-C2-C3 -158°; C5-C6-C7-O8 177°; C6-C7-O9-C10 178°; C7-O9-C10-C11 -88°; O9-C10-C11-C12 91° | 0.1
- 3: H18-N1-C2-C3 -29°; C5-C6-C7-O8 -180°; C6-C7-O9-C10 -178°; C7-O9-C10-C11 83°; O9-C10-C11-C12 -102° | 0.2
- 4: H18-N1-C2-C3 157°; C5-C6-C7-O8 -2°; C6-C7-O9-C10 177°; C7-O9-C10-C11 -85°; O9-C10-C11-C12 -82° | 0.9
- 5: H18-N1-C2-C3 -28°; C5-C6-C7-O8 178°; C6-C7-O9-C10 -180°; C7-O9-C10-C11 179°; O9-C10-C11-C12 -86° | 1.6